# Computed isomers (gas phase, 298.15 K)

## C7H8F3NO4 (±0.011 eV)

isomer,ΔH relative to the lowest isomer listed (eV)
CC(=O)C/C=N/OC(=O)COC(F)(F)F,0.045
CC(=O)C/C=N\OC(=O)COC(F)(F)F,0.000

## C10H13Cl (±0.009 eV)

isomer,ΔH relative to the lowest isomer listed (eV)
C=C[C@H](Cl)C[C@@H](C#CC)C=C,0.000
C=C[C@H](C#CC)C[C@H](Cl)C=C,0.025

## C10H14N4OSSi (±0.03 eV)

isomer,ΔH relative to the lowest isomer listed (eV)
C[Si](C)(C)N(C(=O)c1c[nH]cn1)c1cnsc1,0.000
C[Si](C)(CNC(=O)c1ncsn1)c1ccc[nH]1,0.593